Conformers (calculated, gas phase, atoms numbered as in the SMILES, hydrogens last, ±0.4 kJ/mol)

**COC[C@H]1CC[C@@H](C)C1=O**

{"conformer": "1", "shape": "C1-O2-C3-C4 -175°; O2-C3-C4-C5 -55°", "delta_e_kj_per_mol": 0.0}
{"conformer": "2", "shape": "C1-O2-C3-C4 -172°; O2-C3-C4-C5 -55°", "delta_e_kj_per_mol": 1.6}
{"conformer": "3", "shape": "C1-O2-C3-C4 -179°; O2-C3-C4-C5 66°", "delta_e_kj_per_mol": 3.8}
{"conformer": "4", "shape": "C1-O2-C3-C4 179°; O2-C3-C4-C5 64°", "delta_e_kj_per_mol": 4.5}

**COC[C@H]1CC[C@@H]([C@H]2CO2)C1=O**

{"conformer": "1", "shape": "C1-O2-C3-C4 -176°; O2-C3-C4-C5 -55°; C6-C7-C8-C9 -152°", "delta_e_kj_per_mol": 0.0}
{"conformer": "2", "shape": "C1-O2-C3-C4 -172°; O2-C3-C4-C5 -56°; C6-C7-C8-C9 -150°", "delta_e_kj_per_mol": 0.7}
{"conformer": "3", "shape": "C1-O2-C3-C4 -180°; O2-C3-C4-C5 64°; C6-C7-C8-C9 -42°", "delta_e_kj_per_mol": 2.0}

**COC[C@H]1CC[C@@H]([C@@H]2CO2)C1=O**

{"conformer": "1", "shape": "C1-O2-C3-C4 180°; O2-C3-C4-C5 65°; C6-C7-C8-C9 151°", "delta_e_kj_per_mol": 0.0}
{"conformer": "2", "shape": "C1-O2-C3-C4 -173°; O2-C3-C4-C5 -54°; C6-C7-C8-C9 20°", "delta_e_kj_per_mol": 2.9}
{"conformer": "3", "shape": "C1-O2-C3-C4 -176°; O2-C3-C4-C5 -55°; C6-C7-C8-C9 40°", "delta_e_kj_per_mol": 3.7}
{"conformer": "4", "shape": "C1-O2-C3-C4 -179°; O2-C3-C4-C5 64°; C6-C7-C8-C9 140°", "delta_e_kj_per_mol": 4.4}
{"conformer": "5", "shape": "C1-O2-C3-C4 75°; O2-C3-C4-C5 61°; C6-C7-C8-C9 152°", "delta_e_kj_per_mol": 4.9}

**COC[C@H]1CC[C@H](CC(=O)O)C1=O**

{"conformer": "1", "shape": "C1-O2-C3-C4 -176°; O2-C3-C4-C5 -57°; C6-C7-C8-C9 73°; C7-C8-C9-O10 9°; C8-C9-O11-H27 -179°", "delta_e_kj_per_mol": 0.0}
{"conformer": "2", "shape": "C1-O2-C3-C4 -173°; O2-C3-C4-C5 -58°; C6-C7-C8-C9 160°; C7-C8-C9-O10 -123°; C8-C9-O11-H27 -1°; hydrogen bond O11-H···O13 1.76 Å", "delta_e_kj_per_mol": 3.3}
{"conformer": "3", "shape": "C1-O2-C3-C4 -174°; O2-C3-C4-C5 -58°; C6-C7-C8-C9 159°; C7-C8-C9-O10 -123°; C8-C9-O11-H27 -1°; hydrogen bond O11-H···O13 1.77 Å", "delta_e_kj_per_mol": 3.4}
{"conformer": "4", "shape": "C1-O2-C3-C4 -174°; O2-C3-C4-C5 -57°; C6-C7-C8-C9 63°; C7-C8-C9-O10 -115°; C8-C9-O11-H27 -179°", "delta_e_kj_per_mol": 4.0}
{"conformer": "5", "shape": "C1-O2-C3-C4 -172°; O2-C3-C4-C5 -56°; C6-C7-C8-C9 170°; C7-C8-C9-O10 -36°; C8-C9-O11-H27 179°", "delta_e_kj_per_mol": 4.5}

**COC[C@H]1CC[C@@H](CCl)C1=O**

{"conformer": "1", "shape": "C1-O2-C3-C4 -176°; O2-C3-C4-C5 -56°; C6-C7-C8-Cl9 -66°", "delta_e_kj_per_mol": 0.0}
{"conformer": "2", "shape": "C1-O2-C3-C4 -173°; O2-C3-C4-C5 -56°; C6-C7-C8-Cl9 -67°", "delta_e_kj_per_mol": 1.1}
{"conformer": "3", "shape": "C1-O2-C3-C4 179°; O2-C3-C4-C5 65°; C6-C7-C8-Cl9 56°", "delta_e_kj_per_mol": 3.8}
{"conformer": "4", "shape": "C1-O2-C3-C4 -178°; O2-C3-C4-C5 65°; C6-C7-C8-Cl9 54°", "delta_e_kj_per_mol": 5.2}
{"conformer": "5", "shape": "C1-O2-C3-C4 -179°; O2-C3-C4-C5 67°; C6-C7-C8-Cl9 -66°", "delta_e_kj_per_mol": 5.4}

**COC[C@H]1CC[C@H](CF)C1=O**

{"conformer": "1", "shape": "C1-O2-C3-C4 -173°; O2-C3-C4-C5 -55°; C6-C7-C8-F9 -54°", "delta_e_kj_per_mol": 0.0}
{"conformer": "2", "shape": "C1-O2-C3-C4 179°; O2-C3-C4-C5 63°; C6-C7-C8-F9 -55°", "delta_e_kj_per_mol": 2.6}
{"conformer": "3", "shape": "C1-O2-C3-C4 -176°; O2-C3-C4-C5 -56°; C6-C7-C8-F9 -55°", "delta_e_kj_per_mol": 4.2}
{"conformer": "4", "shape": "C1-O2-C3-C4 -176°; O2-C3-C4-C5 -55°; C6-C7-C8-F9 66°", "delta_e_kj_per_mol": 7.1}